Calculated effects of one substituent (isolated molecules, 298.15 K, from a machine-learned potential, ±0.6 kcal/mol)

Addition of bromine to the C=C bond with BrBr

substituent,molecule,product,reaction enthalpy (kcal/mol)
formyl,C=CC(OC(=O)CC=O)S(C)(=O)=O,CS(=O)(=O)C(OC(=O)CC=O)C(Br)CBr,-26.6
H,C=CC(OC(C)=O)S(C)(=O)=O,CC(=O)OC(C(Br)CBr)S(C)(=O)=O,-25.8
2-thienyl,C=CC(OC(=O)Cc1cccs1)S(C)(=O)=O,CS(=O)(=O)C(OC(=O)Cc1cccs1)C(Br)CBr,-25.3
chloromethyl,C=CC(OC(=O)CCCl)S(C)(=O)=O,CS(=O)(=O)C(OC(=O)CCCl)C(Br)CBr,-25.2
silyl,C=CC(OC(=O)C[SiH3])S(C)(=O)=O,CS(=O)(=O)C(OC(=O)C[SiH3])C(Br)CBr,-25.0
carboxy,C=CC(OC(=O)CC(=O)O)S(C)(=O)=O,CS(=O)(=O)C(OC(=O)CC(=O)O)C(Br)CBr,-24.5

Bond dissociation enthalpy

substituent,molecule,product,bond dissociation enthalpy (kcal/mol)
amino,NC(Cc1ccccc1)NC(=O)c1ccccc1,NC(Cc1ccccc1)N[C]=O + [c]1ccccc1,101.3
methyl,CC(Cc1ccccc1)NC(=O)c1ccccc1,CC(Cc1ccccc1)N[C]=O + [c]1ccccc1,101.7
H,O=C(NCCc1ccccc1)c1ccccc1,O=[C]NCCc1ccccc1 + [c]1ccccc1,101.8
fluoro,O=C(NC(F)Cc1ccccc1)c1ccccc1,O=[C]NC(F)Cc1ccccc1 + [c]1ccccc1,102.3
mercapto,O=C(NC(S)Cc1ccccc1)c1ccccc1,O=[C]NC(S)Cc1ccccc1 + [c]1ccccc1,102.3
chloro,O=C(NC(Cl)Cc1ccccc1)c1ccccc1,O=[C]NC(Cl)Cc1ccccc1 + [c]1ccccc1,102.8
hydroxy,O=C(NC(O)Cc1ccccc1)c1ccccc1,O=[C]NC(O)Cc1ccccc1 + [c]1ccccc1,103.0
bromo,O=C(NC(Br)Cc1ccccc1)c1ccccc1,O=[C]NC(Br)Cc1ccccc1 + [c]1ccccc1,103.1

Deprotonation enthalpy

substituent,molecule,product,deprotonation enthalpy (kcal/mol)
carboxymethyl,NC(=O)CCCC(=O)O,NC(=O)[CH-]CCC(=O)O,354.0
methylsulfinyl,CS(=O)CCC(N)=O,CS(=O)C[CH-]C(N)=O,357.2
2-hydroxyethyl,NC(=O)CCCCO,NC(=O)[CH-]CCCO,363.1
cyanomethyl,N#CCCCC(N)=O,N#CCC[CH-]C(N)=O,363.5
methylthio,CSCCC(N)=O,CSC[CH-]C(N)=O,364.6
acetyl,CC(=O)CCC(N)=O,CC(=O)C[CH-]C(N)=O,365.3
2-oxopropyl,CC(=O)CCCC(N)=O,CC(=O)CC[CH-]C(N)=O,367.0
methoxy,COCCC(N)=O,COC[CH-]C(N)=O,368.8
phenyl,NC(=O)CCc1ccccc1,NC(=O)[CH-]Cc1ccccc1,369.8
aminomethyl,NCCCC(N)=O,NCC[CH-]C(N)=O,370.8
methoxymethyl,COCCCC(N)=O,COCC[CH-]C(N)=O,372.8
H,CCC(N)=O,C[CH-]C(N)=O,377.1